# Calculated geometry (gas phase, Å, at the energy minimum)

33
C9H20N2O2
H -2.7699 0.7378 -2.4771
H -2.6579 -0.9975 0.8294
H 2.4399 0.5646 2.4639
C 2.1816 0.6232 1.4023
H 2.8930 -0.2804 -0.2588
H -1.3954 -1.9793 -2.5407
N -0.0521 -1.5475 0.5171
O 2.5601 2.0500 -0.5418
N 2.7816 -0.5264 0.7197
C -1.7668 0.6854 -2.0525
C -0.2501 -0.5661 -0.5324
H 0.2434 1.3876 1.9038
H 1.6410 1.8289 -0.7378
H -1.9998 -2.5907 -0.9955
H 3.7176 -0.6790 1.0716
H 0.8597 -1.9598 0.3657
C -2.0630 -1.7662 -1.7035
H -3.6697 -0.0600 -0.2703
H 2.1754 2.7824 1.3656
H 0.7093 -1.3149 2.4595
H -1.5353 1.6445 -1.5929
H -1.0649 0.5190 -2.8722
C -2.6569 -0.1717 0.1186
H -0.9107 -0.6409 2.2167
C 2.6955 1.9584 0.8642
H 0.3820 -0.8257 -1.3881
C 0.0667 -0.7844 1.7606
C -1.6931 -0.4468 -1.0306
H -2.3942 0.7491 0.6405
H 3.7603 2.0554 1.0757
O 0.1963 0.7101 -0.0177
C 0.6568 0.5554 1.3292
H -3.0805 -1.7142 -2.0924
SMILES: CC(C)(C)[C@@H]1NC[C@@H]([C@@H](N)CO)O1